# Tautomeric equilibria (calculated, gas phase, 298.15 K, from a machine-learned potential, ±1.7 kJ/mol)

tautomer A	tautomer B	ΔH (A to B) (kJ/mol)	ΔG (A to B) (kJ/mol)	B at equilibrium (%)
C=CCC(=O)C=C(N)O	C=CCC(=O)CC(N)=O	-14	-17	>99
CC=CC(=O)CC(=N)O	C=CCC(=O)CC(N)=O	-36	-36	>99
C=CCC(O)=CC(N)=O	C=CCC(=O)CC(N)=O	7	6	7
CC=CC(=O)C=C(N)O	C=CCC(=O)CC(N)=O	7	4	16
CS(=O)C=[N+]([O-])O	CS(=O)C[N+](=O)[O-]	-44	-48	>99
C=C(C)CC(C)C=CO	C=C(C)CC(C)CC=O	-39	-39	>99
CC(O)=C1CC1N(C)C	CC(=O)C1CC1N(C)C	-99	-98	>99
C=C(O)C1CC1N(C)C	CC(=O)C1CC1N(C)C	-44	-50	>99
COC(O)=C1COOC1	COC(=O)C1COOC1	-119	-118	>99
C=C(O)OC(F)CCO	CC(=O)OC(F)CCO	-105	-105	>99
CN(CBr)C(O)=CF	CN(CBr)C(=O)CF	-85	-88	>99
FCc1c[nH]nn1	FCc1cnn[nH]1	6	6	7
FCc1cn[nH]n1	FCc1cnn[nH]1	18	18	<1
C#CCOC(=C)S	C#CCOC(C)=S	-63	-65	>99
OC#Cc1ccco1	O=C=Cc1ccco1	-129	-126	>99
C#CCC=CS	C#CCCC=S	4	4	18